## Bond dissociation enthalpies, calculated (gas phase, 298.15 K, machine-learned potential, ±2 kJ/mol)

### C=CC1CCCC(SC)CC1

{"bond": "C-S", "radicals_formed": "C=CC1CC[CH]CCC1 + C[S]", "bond_dissociation_enthalpy_kj_per_mol": 293.7}
{"bond": "C-S", "radicals_formed": "C=CC1CCCC([S])CC1 + methyl radical, [CH3]", "bond_dissociation_enthalpy_kj_per_mol": 309.5}
{"bond": "C-H", "radicals_formed": "C=C[C]1CCCC(SC)CC1 + hydrogen atom, [H]", "bond_dissociation_enthalpy_kj_per_mol": 343.8}
{"bond": "C-H", "radicals_formed": "C=CC1CCC[C](SC)CC1 + hydrogen atom, [H]", "bond_dissociation_enthalpy_kj_per_mol": 377.1}
{"bond": "C-H", "radicals_formed": "[CH2]SC1CCCC(C=C)CC1 + hydrogen atom, [H]", "bond_dissociation_enthalpy_kj_per_mol": 391.5}
{"bond": "C-H", "radicals_formed": "C=CC1C[CH]C(SC)CCC1 + hydrogen atom, [H]", "bond_dissociation_enthalpy_kj_per_mol": 399.4}
{"bond": "C-H", "radicals_formed": "C=CC1CC[CH]C(SC)CC1 + hydrogen atom, [H]", "bond_dissociation_enthalpy_kj_per_mol": 401.9}
{"bond": "C-H", "radicals_formed": "C=CC1[CH]CC(SC)CCC1 + hydrogen atom, [H]", "bond_dissociation_enthalpy_kj_per_mol": 403.2}
{"bond": "C-H", "radicals_formed": "C=CC1C[CH]CC(SC)CC1 + hydrogen atom, [H]", "bond_dissociation_enthalpy_kj_per_mol": 405.6}
{"bond": "C-C", "radicals_formed": "vinyl radical, [CH]=C + CSC1CC[CH]CCC1", "bond_dissociation_enthalpy_kj_per_mol": 406.5}
{"bond": "C-H", "radicals_formed": "C=CC1[CH]CCC(SC)CC1 + hydrogen atom, [H]", "bond_dissociation_enthalpy_kj_per_mol": 410.8}
{"bond": "C-H", "radicals_formed": "C=[C]C1CCCC(SC)CC1 + hydrogen atom, [H]", "bond_dissociation_enthalpy_kj_per_mol": 451.1}
{"bond": "C-H", "radicals_formed": "[CH]=CC1CCCC(SC)CC1 + hydrogen atom, [H]", "bond_dissociation_enthalpy_kj_per_mol": 464.3}

### C=CC1CCCC1NC

{"bond": "C-N", "radicals_formed": "C=CC1[CH]CCC1 + C[NH]", "bond_dissociation_enthalpy_kj_per_mol": 335.5}
{"bond": "C-N", "radicals_formed": "C=CC1CCCC1[NH] + methyl radical, [CH3]", "bond_dissociation_enthalpy_kj_per_mol": 337.6}
{"bond": "C-H", "radicals_formed": "C=C[C]1CCCC1NC + hydrogen atom, [H]", "bond_dissociation_enthalpy_kj_per_mol": 341.1}
{"bond": "C-H", "radicals_formed": "C=CC1CCC[C]1NC + hydrogen atom, [H]", "bond_dissociation_enthalpy_kj_per_mol": 369.7}
{"bond": "C-H", "radicals_formed": "[CH2]NC1CCCC1C=C + hydrogen atom, [H]", "bond_dissociation_enthalpy_kj_per_mol": 381.5}
{"bond": "N-H", "radicals_formed": "C=CC1CCCC1[N]C + hydrogen atom, [H]", "bond_dissociation_enthalpy_kj_per_mol": 393.0}
{"bond": "C-H", "radicals_formed": "C=CC1C[CH]CC1NC + hydrogen atom, [H]", "bond_dissociation_enthalpy_kj_per_mol": 397.2}
{"bond": "C-H", "radicals_formed": "C=CC1CC[CH]C1NC + hydrogen atom, [H]", "bond_dissociation_enthalpy_kj_per_mol": 404.4}
{"bond": "C-H", "radicals_formed": "C=CC1[CH]CCC1NC + hydrogen atom, [H]", "bond_dissociation_enthalpy_kj_per_mol": 406.5}
{"bond": "C-C", "radicals_formed": "vinyl radical, [CH]=C + CNC1[CH]CCC1", "bond_dissociation_enthalpy_kj_per_mol": 409.7}
{"bond": "C-H", "radicals_formed": "C=[C]C1CCCC1NC + hydrogen atom, [H]", "bond_dissociation_enthalpy_kj_per_mol": 447.1}
{"bond": "C-H", "radicals_formed": "[CH]=CC1CCCC1NC + hydrogen atom, [H]", "bond_dissociation_enthalpy_kj_per_mol": 460.5}